## Electron affinities of radicals, computed (isolated molecules, 298.15 K, ±0.5 kcal/mol)

radical           anion             electron affinity (kcal/mol)
C1=N[N]c2cnncc21  c1nncc2[n-]ncc12  85.8
c1nncc2c1[N]N=N2  c1nncc2[n-]nnc12  104.3